Enthalpies of isomers, calculated (isolated molecules, 298.15 K)

C12H20F2N2O (±0.012 eV)

isomer	relative enthalpy (eV)
CC(=O)NC[C@]12CC[C@H]1C[C@@H](C(F)F)CCN2	0.000
CC(=O)NC[C@]12CC[C@@H]1C[C@@H](C(F)F)CCN2	0.192
CC(=O)NC[C@]12CC[C@@H]1C[C@H](C(F)F)CCN2	0.254

C5H6F3NO2 (±0.009 eV)

isomer	relative enthalpy (eV)
N[C@H]1COC(=O)[C@@H]1C(F)(F)F	0.000
N[C@H]1COC(=O)[C@H]1C(F)(F)F	0.046

C7H14BClO2 (±0.02 eV)

isomer	relative enthalpy (eV)
OB(O)[C@@H]1CC[C@@H](CCl)CC1	0.000
OB(O)C1(Cl)CCCCCC1	0.207
CC(C)[C@H]1[C@H](Cl)C[C@@H]1B(O)O	0.754

C13H16F3N3O (±0.013 eV)

isomer	relative enthalpy (eV)
NC[C@H](Nc1ccc2c(c1)NC[C@@H](C=O)C2)C(F)(F)F	0.000
NC[C@H](Nc1ccc2c(c1)NC[C@H](C=O)C2)C(F)(F)F	0.006

C10H18N2O4 (±0.011 eV)

isomer	relative enthalpy (eV)
NC(=O)N[C@H]1CC[C@H](OCCO)C[C@H]1C=O	0.000
NC(=O)N[C@H]1CC[C@@H](OCCO)C[C@@H]1C=O	0.011
NC(=O)N[C@H]1CC[C@H](OCCO)C[C@@H]1C=O	0.021
NC(=O)N[C@H]1CC[C@@H](OCCO)C[C@H]1C=O	0.077

C13H15NO3 (±0.03 eV)

isomer	relative enthalpy (eV)
CC(=O)N[C@H]1C(=O)OC[C@H]1c1ccc(C)cc1	0.000
C=C[C@H](OC(=O)CC(C)=O)c1ccc(N)cc1	1.187
C=C[C@H](CC(C)=O)OC(=O)Cc1ccncc1	1.412
C=C[C@H](OC(=O)C[C@H]1CO1)c1ccc(N)cc1	2.454
C=C[C@H](C[C@@H](C=C)[N+](=O)[O-])Oc1ccccc1	5.072

C18H24N2O4 (±0.015 eV)

isomer	relative enthalpy (eV)
COC(=O)c1ccc([C@H](O)[C@@H]2C[C@H](NC(=O)N3CCCC3)C2)cc1	0.000
COC(=O)c1ccc([C@H](O)[C@@H]2C[C@@H](NC(=O)N3CCCC3)C2)cc1	0.030

C5H7N3O2 (±0.009 eV)

isomer	relative enthalpy (eV)
CN(/C=C/C#N)C[N+](=O)[O-]	0.000
CN(/C=C\C#N)C[N+](=O)[O-]	0.013